**Isomers, computed (isolated molecules, 298.15 K)**

C13H18N4O2S (±0.9 kcal/mol):

isomer	enthalpy above the lowest of these (kcal/mol)
NS(=O)(=O)[C@H]1C[C@]2(/N=N/c3ccccc3)CCC[C@@H]2N1	9.4
O=Cc1cc(NC(=O)N[C@H]2CCCCCCS2)cnn1	0.0

C10H11ClOS (±0.2 kcal/mol):

isomer	enthalpy above the lowest of these (kcal/mol)
C=CO[C@H](/C=C\c1cccs1)CCl	2.3
C=CO[C@H](/C=C/c1cccs1)CCl	0.0

C8H13NO2Si (±0.5 kcal/mol):

isomer	enthalpy above the lowest of these (kcal/mol)
C#C/C=N\OC(=O)C[Si](C)(C)C	63.0
[SiH3]COCOCc1ccncc1	48.3
CO[C@](O)([SiH3])Cc1ccncc1	37.9
O[C@H]([SiH3])[C@H](O)Cc1ccncc1	31.5
C[Si](C)(C)/C=C/C(=O)OCC#N	8.7
C[Si](C)(C)CC(=O)/C=C(\O)C#N	0.0